**Computed enthalpies of isomers (gas phase, 298.15 K, from a machine-learned potential, ±1.1 kJ/mol)**

**C11H14ClN**

| isomer | ΔH relative to the lowest isomer listed (kJ/mol) |
| --- | --- |
| N[C@H]1CC[C@H](c2ccc(Cl)cc2)C1 | 2.7 |
| N[C@H]1CC[C@@H](c2ccc(Cl)cc2)C1 | 0.0 |

**C12H23N3O4S**

| isomer | ΔH relative to the lowest isomer listed (kJ/mol) |
| --- | --- |
| COC(=O)[C@]1(S(N)(=O)=O)CCCCC[C@@H]2NCNC[C@H]21 | 0.0 |
| COC(=O)[C@]1(S(N)(=O)=O)CCCCC[C@H]2NCNC[C@@H]21 | 23.5 |
| COC(=O)[C@]1(S(N)(=O)=O)CCCCC[C@@H]2NCNC[C@@H]21 | 35.6 |
| COC(=O)[C@]1(S(N)(=O)=O)CCCCC[C@H]2NCNC[C@H]21 | 4.3 |